One bond to hydrogen stretched or pressed, calculated positions (Å) and forces (eV/Å, ±0.009). Atoms in the order of the SMILES, hydrogens last

| molecule | bond | relaxed length (Å) | length (Å) | force on H, away from its neighbour (eV/Å) | energy above the relaxed shape (eV) |
| --- | --- | --- | --- | --- | --- |
| C[C@H](CO)[C@@H]1CO1 | C3–H13 | 1.098 | 1.009 | 3.561 | 0.144 |
| CC(=O)N[C@H](Br)CCC(C)C | C10–H23 | 1.089 | 0.958 | 6.416 | 0.370 |

C[C@H](CO)[C@@H]1CO1

| atom | x (Å) | y (Å) | z (Å) | Fx (eV/Å) | Fy (eV/Å) | Fz (eV/Å) |
| --- | --- | --- | --- | --- | --- | --- |
| C1 | -1.137 | -0.153 | -1.406 | -0.016 | 0.009 | 0.014 |
| C2 | -0.495 | 0.070 | -0.042 | -0.058 | -0.061 | 0.041 |
| C3 | -0.477 | 1.551 | 0.315 | -2.152 | -1.613 | 1.949 |
| O4 | -0.123 | 1.789 | 1.661 | 0.046 | -0.007 | 0.160 |
| C5 | 0.904 | -0.481 | -0.047 | 0.008 | 0.005 | -0.030 |
| C6 | 1.254 | -1.732 | 0.619 | 0.028 | -0.013 | -0.013 |
| O7 | 1.604 | -0.475 | 1.209 | 0.005 | 0.017 | 0.015 |
| H8 | -2.170 | 0.193 | -1.405 | 0.016 | -0.007 | -0.006 |
| H9 | -0.600 | 0.395 | -2.181 | -0.003 | -0.001 | -0.006 |
| H10 | -1.132 | -1.208 | -1.677 | 0.003 | 0.001 | -0.003 |
| H11 | -1.068 | -0.449 | 0.730 | 0.001 | -0.011 | -0.004 |
| H12 | -1.474 | 1.972 | 0.179 | -0.055 | -0.044 | 0.040 |
| H13 | 0.145 | 2.037 | -0.314 | 2.230 | 1.718 | -2.181 |
| H14 | 0.609 | 1.202 | 1.877 | -0.017 | 0.015 | 0.002 |
| H15 | 1.528 | -0.161 | -0.879 | -0.009 | -0.002 | 0.013 |
| H16 | 0.480 | -2.277 | 1.143 | -0.018 | -0.010 | 0.011 |
| H17 | 2.098 | -2.312 | 0.272 | -0.006 | 0.003 | -0.002 |

CC(=O)N[C@H](Br)CCC(C)C

| atom | x (Å) | y (Å) | z (Å) | Fx (eV/Å) | Fy (eV/Å) | Fz (eV/Å) |
| --- | --- | --- | --- | --- | --- | --- |
| C1 | -2.263 | 2.580 | -1.560 | 0.003 | -0.012 | 0.014 |
| C2 | -1.606 | 1.225 | -1.621 | 0.011 | -0.031 | -0.003 |
| O3 | -0.918 | 0.866 | -2.554 | -0.005 | 0.020 | 0.009 |
| N4 | -1.792 | 0.440 | -0.508 | -0.026 | 0.014 | 0.018 |
| C5 | -1.318 | -0.893 | -0.452 | 0.000 | 0.014 | -0.012 |
| Br6 | -2.748 | -2.168 | -0.985 | -0.003 | -0.001 | 0.001 |
| C7 | -0.815 | -1.285 | 0.921 | 0.007 | -0.022 | 0.028 |
| C8 | 0.345 | -0.405 | 1.387 | 0.018 | 0.029 | -0.027 |
| C9 | 1.532 | -0.324 | 0.426 | -0.087 | -0.047 | 0.074 |
| C10 | 2.099 | -1.701 | 0.103 | -4.933 | -0.523 | 3.575 |
| C11 | 2.613 | 0.569 | 1.022 | -0.004 | -0.017 | -0.009 |
| H12 | -3.159 | 2.581 | -0.942 | 0.006 | -0.001 | -0.003 |
| H13 | -2.510 | 2.890 | -2.569 | -0.001 | 0.007 | -0.007 |
| H14 | -1.554 | 3.294 | -1.144 | -0.004 | 0.002 | -0.006 |
| H15 | -2.472 | 0.727 | 0.175 | 0.017 | -0.007 | -0.019 |
| H16 | -0.577 | -1.011 | -1.234 | -0.003 | -0.003 | 0.000 |
| H17 | -0.518 | -2.333 | 0.886 | 0.000 | 0.022 | -0.004 |
| H18 | -1.641 | -1.220 | 1.633 | 0.003 | -0.002 | -0.007 |
| H19 | -0.021 | 0.606 | 1.575 | -0.016 | 0.012 | 0.010 |
| H20 | 0.699 | -0.792 | 2.348 | -0.003 | -0.004 | -0.003 |
| H21 | 1.193 | 0.137 | -0.507 | -0.004 | 0.011 | -0.008 |
| H22 | 1.379 | -2.334 | -0.416 | -0.076 | -0.009 | 0.071 |
| H23 | 2.873 | -1.625 | -0.457 | 5.177 | 0.545 | -3.751 |
| H24 | 2.397 | -2.214 | 1.020 | -0.090 | -0.009 | 0.053 |
| H25 | 2.223 | 1.557 | 1.263 | -0.001 | 0.011 | -0.007 |
| H26 | 3.445 | 0.693 | 0.328 | 0.011 | 0.005 | 0.000 |
| H27 | 3.006 | 0.131 | 1.941 | 0.004 | -0.005 | 0.012 |